Computed conformers (gas phase, atoms numbered as in the SMILES, hydrogens last, from a machine-learned potential, ±0.1 kcal/mol)

c1n[nH]c(OC[C@@H]2CC[C@H]3CCNCC[C@H]3C2)n1:

| conformer | shape | energy above the lowest (kcal/mol) |
| --- | --- | --- |
| 1 | N3-C4-O5-C6 177°; C4-O5-C6-C7 -104°; O5-C6-C7-C8 -175°; C6 on C7 equatorial; C11 on C10 equatorial; C15 on C16 axial | 0.00 |
| 2 | N3-C4-O5-C6 -179°; C4-O5-C6-C7 -178°; O5-C6-C7-C8 -174°; C6 on C7 axial; C11 on C10 axial; C15 on C16 equatorial | 1.77 |
| 3 | N3-C4-O5-C6 -178°; C4-O5-C6-C7 82°; O5-C6-C7-C8 -177°; C6 on C7 axial; C11 on C10 axial; C15 on C16 equatorial | 1.79 |
| 4 | N3-C4-O5-C6 -178°; C4-O5-C6-C7 80°; O5-C6-C7-C8 -174° | 1.97 |
| 5 | N3-C4-O5-C6 178°; C4-O5-C6-C7 177°; O5-C6-C7-C8 -56° | 2.38 |

N#C[C@@]1(CCO)NC[C@@H]2NCCC[C@@H]2N1C(=O)O:

| conformer | shape | energy above the lowest (kcal/mol) |
| --- | --- | --- |
| 1 | C2-C3-C4-C5 -165°; C3-C4-C5-O6 -63°; C4-C5-O6-H23 180°; C14-N15-C16-O17 168°; N15-C16-O18-H36 179°; C8 on C9 axial; N15 on C14 equatorial; hydrogen bond N7-H···O6 2.07 Å | 0.00 |
| 2 | C2-C3-C4-C5 54°; C3-C4-C5-O6 70°; C4-C5-O6-H23 -55°; C14-N15-C16-O17 164°; N15-C16-O18-H36 180°; C8 on C9 axial; N15 on C14 equatorial; hydrogen bond O6-H···N7 2.10 Å | 0.38 |
| 3 | C2-C3-C4-C5 -167°; C3-C4-C5-O6 -65°; C4-C5-O6-H23 178°; C14-N15-C16-O17 -11°; N15-C16-O18-H36 -178°; C8 on C9 axial; N15 on C14 equatorial; hydrogen bond N7-H···O6 2.07 Å | 1.11 |
| 4 | C2-C3-C4-C5 43°; C3-C4-C5-O6 59°; C4-C5-O6-H23 -169°; C14-N15-C16-O17 -176°; N15-C16-O18-H36 178°; hydrogen bond N7-H···O6 2.11 Å | 1.67 |
| 5 | C2-C3-C4-C5 -174°; C3-C4-C5-O6 -65°; C4-C5-O6-H23 35°; C14-N15-C16-O17 180°; N15-C16-O18-H36 179°; hydrogen bond O6-H···N7 2.00 Å | 2.09 |

F/C=C/OCC1CCC1:

| conformer | shape | energy above the lowest (kcal/mol) |
| --- | --- | --- |
| 1 | C2-C3-O4-C5 0°; C3-O4-C5-C6 180°; O4-C5-C6-C7 -53° | 0.00 |
| 2 | C2-C3-O4-C5 0°; C3-O4-C5-C6 -180°; O4-C5-C6-C7 70° | 0.12 |
| 3 | C2-C3-O4-C5 0°; C3-O4-C5-C6 180°; O4-C5-C6-C7 170° | 0.48 |
| 4 | C2-C3-O4-C5 0°; C3-O4-C5-C6 -180°; O4-C5-C6-C7 51° | 0.83 |
| 5 | C2-C3-O4-C5 -1°; C3-O4-C5-C6 -79°; O4-C5-C6-C7 -169° | 1.52 |

F/C=C\OCC1CCC1:

| conformer | shape | energy above the lowest (kcal/mol) |
| --- | --- | --- |
| 1 | C2-C3-O4-C5 1°; C3-O4-C5-C6 179°; O4-C5-C6-C7 -53° | 0.00 |
| 2 | C2-C3-O4-C5 1°; C3-O4-C5-C6 179°; O4-C5-C6-C7 -69° | 0.09 |
| 3 | C2-C3-O4-C5 -167°; C3-O4-C5-C6 -178°; O4-C5-C6-C7 53° | 0.11 |
| 4 | C2-C3-O4-C5 -168°; C3-O4-C5-C6 -177°; O4-C5-C6-C7 175° | 0.41 |
| 5 | C2-C3-O4-C5 -156°; C3-O4-C5-C6 75°; O4-C5-C6-C7 66° | 0.48 |

CC(C)NC(=O)c1ccc(NN)nc1:

| conformer | shape | energy above the lowest (kcal/mol) |
| --- | --- | --- |
| 1 | C1-C2-N4-C5 -78°; C2-N4-C5-O6 -5°; N4-C5-C7-C8 -165°; C9-C10-N11-N12 -166°; C10-N11-N12-H26 -86° | 0.00 |
| 2 | C1-C2-N4-C5 -162°; C2-N4-C5-O6 6°; N4-C5-C7-C8 -21°; C9-C10-N11-N12 -166°; C10-N11-N12-H26 28° | 0.83 |
| 3 | C1-C2-N4-C5 158°; C2-N4-C5-O6 1°; N4-C5-C7-C8 161°; C9-C10-N11-N12 22°; C10-N11-N12-H26 38° | 0.92 |
| 4 | C1-C2-N4-C5 -159°; C2-N4-C5-O6 5°; N4-C5-C7-C8 -18°; C9-C10-N11-N12 23°; C10-N11-N12-H26 98° | 1.51 |
| 5 | C1-C2-N4-C5 62°; C2-N4-C5-O6 1°; N4-C5-C7-C8 159°; C9-C10-N11-N12 -168°; C10-N11-N12-H26 -86° | 1.88 |

OB(O)/C(=N/c1nn[nH]n1)C1CCCCC1:

| conformer | shape | energy above the lowest (kcal/mol) |
| --- | --- | --- |
| 1 | H17-O1-B2-O3 0°; O1-B2-O3-H18 -178°; O1-B2-C4-N5 173°; C4-N5-C6-N7 -129°; B2-C4-C11-C12 -54°; C4 on C11 equatorial; hydrogen bond O3-H···N5 2.16 Å | 0.00 |
| 2 | H17-O1-B2-O3 180°; O1-B2-O3-H18 0°; O1-B2-C4-N5 -1°; C4-N5-C6-N7 -113°; B2-C4-C11-C12 -144°; C4 on C11 equatorial; hydrogen bond O1-H···N5 2.21 Å | 1.94 |
| 3 | H17-O1-B2-O3 -178°; O1-B2-O3-H18 177°; O1-B2-C4-N5 -169°; C4-N5-C6-N7 -51°; B2-C4-C11-C12 53°; C4 on C11 equatorial; hydrogen bond O3-H···N5 2.15 Å | 3.11 |
| 4 | H17-O1-B2-O3 0°; O1-B2-O3-H18 -179°; O1-B2-C4-N5 175°; C4-N5-C6-N7 51°; B2-C4-C11-C12 -51°; hydrogen bond O3-H···N5 2.16 Å | 5.79 |